# Electron affinities of radicals, computed (isolated molecules, 298.15 K, machine-learned potential, ±1.9 kJ/mol)

| radical | anion | electron affinity (kJ/mol) |
| --- | --- | --- |
| CC(C)CC#CC[O] | CC(C)CC#CC[O-] | 199 |